# Reaction enthalpies from bond strengths (computed, gas phase, 298.15 K, bond dissociation enthalpies in kJ/mol, ±2 kJ/mol)

C=CCS(=O)(=O)NCF + O → C=CCS(=O)(=O)NCO + F; broken C-F in C=CCS(=O)(=O)NCF 472.2, O-H in O 496.4; formed C-O in C=CCS(=O)(=O)NCO 396.7, F-H in F 570.3; ΔH 968.6 - 967.0 = 1.6 kJ/mol